A relaxed molecule, calculated positions (Å). Atoms in the order of the SMILES, hydrogens last

CC#C/C=N\OC(=O)C[C@@H]1CO1

Bonds of each atom but hydrogen, with their lengths:
C1: C2 1.457, H13 1.087, H14 1.088, H15 1.087
C2: C1 1.457, C3 1.208
C3: C2 1.208, C4 1.420
C4: C3 1.420, N5 1.284, H16 1.082
N5: C4 1.284, O6 1.402
O6: N5 1.402, C7 1.373
C7: O6 1.373, O8 1.196, C9 1.504
O8: C7 1.196
C9: C7 1.504, C10 1.501, H17 1.089, H18 1.090
C10: C9 1.501, C11 1.456, O12 1.429, H19 1.083
C11: C10 1.456, O12 1.433, H20 1.084, H21 1.082
O12: C10 1.429, C11 1.433

Double bonds: C4=N5, C7=O8
Triple bond: C2#C3

Angles: C1–C2–C3 179°, C2–C3–C4 178°, C3–C4–N5 127°, C4–N5–O6 110°, N5–O6–C7 113°, O6–C7–O8 117°, O6–C7–C9 118°, O8–C7–C9 125°, C7–C9–C10 110°, C9–C10–C11 121°, C9–C10–O12 115°, C11–C10–O12 60°, C10–C11–O12 59°, C10–O12–C11 61°

21
CC#C/C=N\OC(=O)C[C@@H]1CO1
C 2.548 -0.185 -4.363
C 2.381 0.237 -2.979
C 2.219 0.576 -1.831
C 2.068 1.004 -0.486
N 1.137 0.662 0.329
O 0.249 -0.225 -0.295
C -0.779 -0.629 0.520
O -1.576 -1.390 0.054
C -0.821 -0.090 1.924
C -2.017 -0.626 2.656
C -3.261 0.128 2.712
O -2.370 0.101 3.834
H 2.034 0.505 -5.028
H 2.128 -1.178 -4.509
H 3.600 -0.206 -4.634
H 2.791 1.689 -0.062
H -0.846 0.998 1.902
H 0.103 -0.357 2.436
H -2.070 -1.702 2.762
H -3.321 1.083 2.203
H -4.197 -0.395 2.858